## Conformers of O=[N+]([O-])[C@H]1CC[C@@H](/C=N/O)CO[C@H]1Cl (calculated, gas phase, atoms numbered as in the SMILES, hydrogens last, ±0.004 eV)

conformer	shape	ΔE (eV)
1	O1-N2-C4-C5 170°; C6-C7-C8-N9 -129°; C8-N9-O10-H22 -180°	0.000
2	O1-N2-C4-C5 -10°; C6-C7-C8-N9 7°; C8-N9-O10-H22 180°	0.004
3	O1-N2-C4-C5 -10°; C6-C7-C8-N9 6°; C8-N9-O10-H22 180°	0.004
4	O1-N2-C4-C5 172°; C6-C7-C8-N9 -114°; C8-N9-O10-H22 -180°	0.008
5	O1-N2-C4-C5 -79°; C6-C7-C8-N9 -119°; C8-N9-O10-H22 180°	0.040